## Vibrations, computed (isolated molecules, harmonic)

### CSc1cc(CCO)sc1Cl, C7H9ClOS2

Frequencies (harmonic, cm-1): 31, 51, 71, 117, 129, 151, 172, 183, 231, 284, 326, 352, 361, 425, 431, 476, 584, 633, 634, 688, 724, 852, 880, 885, 946, 978, 998, 1041, 1062, 1093, 1145, 1172, 1213, 1252, 1349, 1353, 1362, 1389, 1426, 1467, 1474, 1477, 1491, 1516, 1574, 3013, 3047, 3053, 3102, 3112, 3150, 3153, 3212, 3806
Zero-point energy: 4.036 eV
Entropy at 298.15 K (vibrations below 60 cm^-1 counted as 60): 472.2 J/(mol K)
Rotational constants (GHz): 1.167, 0.447, 0.362

### CSc1cc(CCc2cc(C(F)F)c(C=O)c3ccccc23)[nH]n1, C18H16F2N2OS

Frequencies (harmonic, cm-1): 9, 17, 23, 44, 54, 59, 77, 89, 101, 144, 171, 176, 184, 199, 204, 250, 252, 284, 294, 328, 348, 369, 393, 393, 420, 454, 477, 493, 499, 518, 533, 552, 588, 621, 653, 681, 684, 698, 702, 717, 740, 763, 776, 787, 792, 804, 882, 893, 926, 944, 975, 987, 988, 1000, 1001, 1011, 1016, 1019, 1040, 1050, 1075, 1084, 1085, 1128, 1145, 1164, 1173, 1184, 1192, 1213, 1244, 1265, 1289, 1301, 1336, 1355, 1360, 1378, 1380, 1392, 1401, 1408, 1426, 1445, 1460, 1467, 1486, 1488, 1491, 1496, 1504, 1509, 1556, 1604, 1611, 1640, 1661, 1740, 3050, 3054, 3059, 3059, 3102, 3108, 3111, 3159, 3161, 3175, 3186, 3199, 3210, 3259, 3259, 3663
Zero-point energy: 8.375 eV
Entropy at 298.15 K (vibrations below 60 cm^-1 counted as 60): 645.5 J/(mol K)
Rotational constants (GHz): 0.304, 0.187, 0.137

### CSc1cc(CN)c(C)cc1S(C)(=O)=O, C10H15NO2S2

Frequencies (harmonic, cm-1): 51, 63, 82, 89, 130, 146, 155, 160, 171, 195, 204, 221, 233, 262, 281, 293, 315, 350, 358, 393, 420, 477, 510, 530, 551, 596, 674, 679, 724, 745, 770, 786, 853, 923, 932, 952, 979, 984, 989, 1003, 1006, 1030, 1061, 1069, 1145, 1166, 1178, 1200, 1261, 1277, 1298, 1318, 1345, 1348, 1367, 1390, 1417, 1430, 1454, 1470, 1472, 1490, 1496, 1504, 1507, 1526, 1593, 1639, 1658, 3004, 3038, 3052, 3059, 3075, 3108, 3141, 3145, 3164, 3172, 3173, 3182, 3200, 3497, 3585
Zero-point energy: 6.568 eV
Entropy at 298.15 K (vibrations below 60 cm^-1 counted as 60): 541.5 J/(mol K)
Rotational constants (GHz): 0.731, 0.350, 0.266